## Calculated torsional energies (isolated molecules, the rest relaxed at each angle, atoms numbered as in the SMILES, hydrogens last, from a machine-learned potential, ±0.004 eV)

### C#C[C@@H](O)C=C

{"c2_c3_c5_c6_angle_degrees": 0, "relative_energy_ev": 0.003}
{"c2_c3_c5_c6_angle_degrees": 30, "relative_energy_ev": 0.024}
{"c2_c3_c5_c6_angle_degrees": 60, "relative_energy_ev": 0.078}
{"c2_c3_c5_c6_angle_degrees": 90, "relative_energy_ev": 0.036}
{"c2_c3_c5_c6_angle_degrees": 120, "relative_energy_ev": 0.002}
{"c2_c3_c5_c6_angle_degrees": 150, "relative_energy_ev": 0.051}
{"c2_c3_c5_c6_angle_degrees": 180, "relative_energy_ev": 0.110}
{"c2_c3_c5_c6_angle_degrees": 210, "relative_energy_ev": 0.040}
{"c2_c3_c5_c6_angle_degrees": 240, "relative_energy_ev": 0.000}
{"c2_c3_c5_c6_angle_degrees": 270, "relative_energy_ev": 0.058}
{"c2_c3_c5_c6_angle_degrees": 300, "relative_energy_ev": 0.126}
{"c2_c3_c5_c6_angle_degrees": 330, "relative_energy_ev": 0.064}

### CC(C)(C)C#CCOc1ccccc1

{"c7_o8_c9_c10_angle_degrees": 0, "relative_energy_ev": 0.000}
{"c7_o8_c9_c10_angle_degrees": 30, "relative_energy_ev": 0.042}
{"c7_o8_c9_c10_angle_degrees": 60, "relative_energy_ev": 0.105}
{"c7_o8_c9_c10_angle_degrees": 90, "relative_energy_ev": 0.111}
{"c7_o8_c9_c10_angle_degrees": 120, "relative_energy_ev": 0.106}
{"c7_o8_c9_c10_angle_degrees": 150, "relative_energy_ev": 0.046}
{"c7_o8_c9_c10_angle_degrees": 180, "relative_energy_ev": 0.000}
{"c7_o8_c9_c10_angle_degrees": 210, "relative_energy_ev": 0.046}
{"c7_o8_c9_c10_angle_degrees": 240, "relative_energy_ev": 0.106}
{"c7_o8_c9_c10_angle_degrees": 270, "relative_energy_ev": 0.111}
{"c7_o8_c9_c10_angle_degrees": 300, "relative_energy_ev": 0.105}
{"c7_o8_c9_c10_angle_degrees": 330, "relative_energy_ev": 0.042}

### Cc1ccc(-c2cc(Cl)on2)cc1

{"c4_c5_c6_c7_angle_degrees": 0, "relative_energy_ev": 0.000}
{"c4_c5_c6_c7_angle_degrees": 30, "relative_energy_ev": 0.009}
{"c4_c5_c6_c7_angle_degrees": 60, "relative_energy_ev": 0.079}
{"c4_c5_c6_c7_angle_degrees": 90, "relative_energy_ev": 0.141}
{"c4_c5_c6_c7_angle_degrees": 120, "relative_energy_ev": 0.078}
{"c4_c5_c6_c7_angle_degrees": 150, "relative_energy_ev": 0.010}
{"c4_c5_c6_c7_angle_degrees": 180, "relative_energy_ev": 0.000}
{"c4_c5_c6_c7_angle_degrees": 210, "relative_energy_ev": 0.010}
{"c4_c5_c6_c7_angle_degrees": 240, "relative_energy_ev": 0.078}
{"c4_c5_c6_c7_angle_degrees": 270, "relative_energy_ev": 0.141}
{"c4_c5_c6_c7_angle_degrees": 300, "relative_energy_ev": 0.079}
{"c4_c5_c6_c7_angle_degrees": 330, "relative_energy_ev": 0.009}